Proton affinities (calculated, gas phase, 298.15 K, machine-learned potential, ±2 kJ/mol)

CC=NCC(C)(C)C:

ion formed: atom, proton affinity (kJ/mol)
CC=[NH+]CC(C)(C)C: N, 952.1

NCCC(=O)CC1CC1:

[NH3+]CCC(=O)CC1CC1: N, 949.2